# Geometry (calculated, gas phase, Å, at the energy minimum)

12
C5H3FO2S
H 0.704 2.589 2.159
C 0.181 -1.780 -0.562
O -0.655 2.731 0.342
C -0.665 -1.336 -1.532
S -1.113 0.313 -1.397
F -1.148 -2.057 -2.533
H 0.555 -2.789 -0.509
C -0.070 1.738 0.698
H 1.134 -0.825 1.196
C -0.136 0.447 0.016
C 0.485 -0.730 0.339
O 0.727 1.700 1.784
SMILES: O=C(O)c1ccc(F)s1